Computed enthalpies of homolysis (isolated molecules, 298.15 K, some bonds left out, ±0.4 kcal/mol)

Sc1csc(C2CC2)n1

| bond | radicals formed | enthalpy of homolysis (kcal/mol) |
| --- | --- | --- |
| S-H | [S]c1csc(C2CC2)n1 + [H] | 79.3 |
| C-S | [SH] + [c]1csc(C2CC2)n1 | 89.4 |
| C-H | Sc1csc([C]2CC2)n1 + [H] | 97.8 |
| C-H | Sc1csc(C2[CH]C2)n1 + [H] | 110.8 |
| C-H | Sc1[c]sc(C2CC2)n1 + [H] | 119.4 |

Sc1csc(Cl)n1

| bond | radicals formed | enthalpy of homolysis (kcal/mol) |
| --- | --- | --- |
| S-H | [S]c1csc(Cl)n1 + [H] | 80.2 |
| C-S | [SH] + Clc1n[c]cs1 | 89.5 |
| C-H | Sc1[c]sc(Cl)n1 + [H] | 119.3 |

Sc1cscn1

| bond | radicals formed | enthalpy of homolysis (kcal/mol) |
| --- | --- | --- |
| S-H | [S]c1cscn1 + [H] | 80.7 |
| C-S | [SH] + [c]1cscn1 | 89.5 |
| C-H | Sc1[c]scn1 + [H] | 119.6 |

Sc1nc(Br)cs1

| bond | radicals formed | enthalpy of homolysis (kcal/mol) |
| --- | --- | --- |
| S-H | [S]c1nc(Br)cs1 + [H] | 79.2 |
| C-Br | Sc1n[c]cs1 + [Br] | 81.9 |
| C-S | [SH] + Brc1cs[c]n1 | 87.5 |
| C-H | Sc1nc(Br)[c]s1 + [H] | 120.1 |

Sc1nc(Cl)cs1

| bond | radicals formed | enthalpy of homolysis (kcal/mol) |
| --- | --- | --- |
| S-H | [S]c1nc(Cl)cs1 + [H] | 79.1 |
| C-S | [SH] + Clc1cs[c]n1 | 87.4 |
| C-Cl | Sc1n[c]cs1 + [Cl] | 96.8 |
| C-H | Sc1nc(Cl)[c]s1 + [H] | 120.3 |

C#Cc1ccc(S)nn1

| bond | radicals formed | enthalpy of homolysis (kcal/mol) |
| --- | --- | --- |
| C-S | C#Cc1cc[c]nn1 + [SH] | 86.7 |
| S-H | C#Cc1ccc([S])nn1 + [H] | 86.9 |
| C-H | C#Cc1c[c]c(S)nn1 + [H] | 111.6 |
| C-H | C#Cc1[c]cc(S)nn1 + [H] | 112.4 |
| C-H | [C]#Cc1ccc(S)nn1 + [H] | 132.8 |
| C-C | [C]#C + Sc1cc[c]nn1 | 134.5 |

C#Cc1cccnn1

| bond | radicals formed | enthalpy of homolysis (kcal/mol) |
| --- | --- | --- |
| C-H | C#Cc1cc[c]nn1 + [H] | 109.3 |
| C-H | C#Cc1c[c]cnn1 + [H] | 111.5 |
| C-H | C#Cc1[c]ccnn1 + [H] | 112.0 |
| C-C | [C]#C + [c]1cccnn1 | 133.8 |
| C-H | [C]#Cc1cccnn1 + [H] | 133.9 |

C=Cc1ccc(F)nn1

| bond | radicals formed | enthalpy of homolysis (kcal/mol) |
| --- | --- | --- |
| C-H | C=[C]c1ccc(F)nn1 + [H] | 107.0 |
| C-H | [CH]=Cc1ccc(F)nn1 + [H] | 110.7 |
| C-H | C=Cc1[c]cc(F)nn1 + [H] | 111.0 |
| C-H | C=Cc1c[c]c(F)nn1 + [H] | 113.2 |
| C-C | [CH]=C + Fc1cc[c]nn1 | 114.6 |
| C-F | C=Cc1cc[c]nn1 + [F] | 125.6 |